Distorted molecules, calculated positions (Å), relaxed positions (Å), forces (eV/Å, ±0.009) and work on the way back, half of force times distance (eV). Atoms in the order of the SMILES, hydrogens last

**C=CCC(=C=O)C(=O)OC**

| atom | x (Å) | y (Å) | z (Å) | x0 (Å) | y0 (Å) | z0 (Å) | Fx (eV/Å) | Fy (eV/Å) | Fz (eV/Å) | work (eV) |
| --- | --- | --- | --- | --- | --- | --- | --- | --- | --- | --- |
| C1 | -1.612 | -0.914 | 2.808 | -1.612 | -0.914 | 2.808 | 0.062 | -0.028 | 0.058 | 0.000 |
| C2 | -1.272 | -0.177 | 1.753 | -1.272 | -0.177 | 1.753 | -0.038 | -0.028 | -0.146 | 0.000 |
| C3 | 0.087 | 0.431 | 1.564 | 0.087 | 0.431 | 1.564 | -0.403 | 0.409 | -0.169 | 0.000 |
| C4 | 0.742 | -0.027 | 0.280 | 0.742 | -0.027 | 0.280 | 2.305 | -2.698 | 4.904 | 0.000 |
| C5 | 1.680 | -0.961 | 0.275 | 1.680 | -0.961 | 0.275 | 1.504 | -1.625 | 1.717 | 0.000 |
| O6 | 2.505 | -1.769 | 0.304 | 2.505 | -1.769 | 0.304 | -0.289 | 0.302 | -0.315 | 0.000 |
| C7 | 0.558 | 0.268 | -0.966 | 0.299 | 0.521 | -0.999 | -12.293 | 12.075 | -1.777 | 3.149 |
| O8 | -0.560 | 1.361 | -1.107 | -0.560 | 1.361 | -1.107 | 4.369 | -4.370 | 1.164 | 0.000 |
| O9 | 0.959 | -0.018 | -2.043 | 0.959 | -0.018 | -2.043 | 5.007 | -4.291 | -5.733 | 0.000 |
| C10 | 0.554 | 0.484 | -3.320 | 0.554 | 0.484 | -3.320 | -0.503 | 0.489 | -0.114 | 0.000 |
| H11 | -0.908 | -1.112 | 3.606 | -0.908 | -1.112 | 3.606 | -0.001 | -0.012 | 0.011 | 0.000 |
| H12 | -2.602 | -1.335 | 2.904 | -2.602 | -1.335 | 2.904 | 0.008 | 0.029 | 0.003 | 0.000 |
| H13 | -1.989 | 0.012 | 0.963 | -1.989 | 0.012 | 0.963 | 0.072 | 0.054 | -0.033 | 0.000 |
| H14 | 0.001 | 1.517 | 1.503 | 0.001 | 1.517 | 1.503 | -0.006 | -0.041 | -0.118 | 0.000 |
| H15 | 0.722 | 0.193 | 2.417 | 0.722 | 0.193 | 2.417 | 0.103 | -0.114 | -0.091 | 0.000 |
| H16 | -0.506 | 0.303 | -3.479 | -0.506 | 0.303 | -3.479 | 0.052 | 0.024 | 0.236 | 0.000 |
| H17 | 1.148 | -0.060 | -4.046 | 1.148 | -0.060 | -4.046 | 0.094 | -0.092 | 0.178 | 0.000 |
| H18 | 0.749 | 1.551 | -3.385 | 0.749 | 1.551 | -3.385 | -0.040 | -0.081 | 0.223 | 0.000 |

Sum of the work: 3.149 eV. Energy above the relaxed shape: 3.903 eV

**NC(=O)C1=CCCS1(=O)=O**

| atom | x (Å) | y (Å) | z (Å) | x0 (Å) | y0 (Å) | z0 (Å) | Fx (eV/Å) | Fy (eV/Å) | Fz (eV/Å) | work (eV) |
| --- | --- | --- | --- | --- | --- | --- | --- | --- | --- | --- |
| N1 | 0.272 | 1.205 | -2.560 | 0.287 | 1.168 | -2.512 | -0.113 | -2.758 | 3.808 | 0.142 |
| C2 | 0.559 | -0.081 | -1.991 | 0.584 | -0.046 | -1.998 | -0.975 | 4.148 | -0.584 | 0.062 |
| O3 | 1.067 | -0.944 | -2.611 | 1.071 | -0.962 | -2.632 | 1.009 | -2.236 | -1.520 | 0.038 |
| C4 | 0.245 | -0.234 | -0.569 | 0.266 | -0.207 | -0.546 | -0.184 | 2.910 | -0.268 | 0.034 |
| C5 | 0.203 | -1.332 | 0.099 | 0.228 | -1.369 | 0.103 | 0.591 | -4.367 | 0.717 | 0.090 |
| C6 | -0.076 | -1.301 | 1.583 | -0.114 | -1.309 | 1.568 | -0.924 | 1.011 | -0.263 | 0.015 |
| C7 | -0.731 | 0.136 | 1.839 | -0.727 | 0.067 | 1.834 | 2.860 | -1.614 | 0.114 | 0.061 |
| S8 | -0.025 | 1.154 | 0.506 | -0.056 | 1.127 | 0.562 | -3.446 | -3.230 | 0.918 | 0.123 |
| O9 | 1.141 | 1.683 | 0.984 | 1.181 | 1.693 | 1.010 | 4.649 | 1.954 | 1.253 | 0.119 |
| O10 | -1.004 | 2.010 | -0.033 | -1.059 | 1.999 | 0.011 | -1.349 | 1.200 | -1.083 | 0.007 |
| H11 | -0.148 | 1.889 | -1.921 | -0.258 | 1.834 | -1.988 | 0.168 | -0.099 | -1.256 | 0.036 |
| H12 | 0.510 | 1.247 | -3.503 | 0.434 | 1.303 | -3.496 | 0.168 | 0.783 | -1.455 | 0.010 |
| H13 | 0.405 | -2.318 | -0.433 | 0.453 | -2.299 | -0.399 | -0.276 | 1.375 | 0.778 | 0.020 |
| H14 | -0.820 | -2.060 | 1.828 | -0.809 | -2.102 | 1.838 | 0.141 | -0.031 | 0.030 | 0.002 |
| H15 | 0.820 | -1.498 | 2.196 | 0.793 | -1.458 | 2.156 | -0.305 | 0.274 | -0.389 | 0.017 |
| H16 | -1.754 | 0.071 | 1.709 | -1.805 | 0.061 | 1.693 | -2.040 | -0.048 | -0.326 | 0.055 |
| H17 | -0.478 | 0.411 | 2.865 | -0.471 | 0.501 | 2.796 | 0.026 | 0.729 | -0.475 | 0.049 |

Sum of the work: 0.880 eV. Energy above the relaxed shape: 0.889 eV

**C[C@H](CC(N)=O)OC(=O)CC(C)(C)C**

| atom | x (Å) | y (Å) | z (Å) | x0 (Å) | y0 (Å) | z0 (Å) | Fx (eV/Å) | Fy (eV/Å) | Fz (eV/Å) | work (eV) |
| --- | --- | --- | --- | --- | --- | --- | --- | --- | --- | --- |
| C1 | 0.989 | -2.485 | 2.432 | 0.977 | -2.531 | 2.359 | -0.743 | -0.067 | -3.779 | 0.144 |
| C2 | 1.130 | -1.084 | 1.862 | 1.146 | -1.166 | 1.730 | 0.832 | -4.786 | -6.792 | 0.651 |
| C3 | 1.269 | -0.063 | 2.793 | 1.272 | -0.056 | 2.751 | -4.111 | 3.620 | 0.457 | -0.003 |
| C4 | 1.491 | 1.243 | 2.054 | 1.510 | 1.273 | 2.065 | 1.546 | -0.229 | -0.303 | 0.010 |
| N5 | 0.759 | 2.271 | 2.409 | 0.727 | 2.302 | 2.482 | -4.795 | -4.931 | 5.587 | 0.204 |
| O6 | 2.357 | 1.395 | 1.216 | 2.368 | 1.410 | 1.215 | 0.561 | -0.607 | -0.469 | -0.001 |
| O7 | -0.005 | -0.854 | 0.929 | -0.027 | -0.830 | 0.955 | -1.443 | 1.920 | 2.332 | 0.069 |
| C8 | -0.044 | -1.316 | -0.344 | -0.065 | -1.316 | -0.304 | -4.979 | 4.698 | 4.820 | 0.149 |
| O9 | 0.749 | -2.012 | -0.691 | 0.785 | -2.036 | -0.761 | 7.422 | -6.557 | -4.439 | 0.368 |
| C10 | -1.229 | -0.879 | -1.067 | -1.277 | -0.827 | -1.047 | -1.280 | 3.607 | 1.501 | 0.140 |
| C11 | -1.016 | 0.373 | -1.952 | -0.988 | 0.383 | -1.960 | 2.592 | -1.059 | 0.898 | 0.027 |
| C12 | -2.320 | 0.750 | -2.578 | -2.316 | 0.807 | -2.583 | 0.752 | 0.682 | -2.528 | 0.027 |
| C13 | -0.409 | 1.487 | -1.032 | -0.415 | 1.543 | -1.150 | 1.682 | 0.544 | -6.471 | 0.392 |
| C14 | 0.049 | -0.001 | -3.021 | -0.011 | -0.003 | -3.069 | -5.300 | -0.804 | -2.755 | 0.226 |
| H15 | 0.902 | -3.261 | 1.601 | 0.869 | -3.290 | 1.590 | -0.028 | 1.212 | 0.903 | -0.022 |
| H16 | 1.841 | -2.742 | 2.929 | 1.852 | -2.772 | 2.962 | 2.117 | -0.618 | 1.855 | 0.052 |
| H17 | 0.117 | -2.510 | 2.990 | 0.096 | -2.546 | 3.002 | -1.533 | -0.343 | 1.471 | 0.031 |
| H18 | 1.962 | -1.114 | 1.060 | 2.005 | -1.149 | 1.062 | -0.516 | 0.189 | 1.785 | -0.013 |
| H19 | 2.062 | -0.288 | 3.383 | 2.136 | -0.257 | 3.388 | 2.264 | -0.351 | 2.070 | 0.084 |
| H20 | 0.279 | 0.005 | 3.369 | 0.384 | -0.033 | 3.385 | 1.494 | -0.058 | -0.272 | 0.077 |
| H21 | 0.826 | 3.100 | 2.062 | 0.807 | 3.176 | 1.995 | 0.921 | 5.963 | -2.992 | 0.318 |
| H22 | -0.082 | 2.131 | 3.058 | -0.078 | 2.139 | 3.055 | 2.065 | 0.241 | -1.478 | 0.007 |
| H23 | -2.066 | -0.623 | -0.394 | -2.049 | -0.556 | -0.326 | 0.549 | -0.082 | 0.228 | 0.010 |
| H24 | -1.596 | -1.627 | -1.622 | -1.638 | -1.654 | -1.658 | -0.943 | -2.958 | -2.293 | 0.101 |
| H25 | -2.801 | -0.114 | -3.124 | -2.759 | -0.012 | -3.153 | 0.598 | 1.041 | 0.371 | 0.060 |
| H26 | -2.178 | 1.681 | -3.255 | -2.164 | 1.647 | -3.262 | -0.249 | -1.717 | 0.726 | 0.025 |
| H27 | -2.955 | 1.072 | -1.827 | -3.029 | 1.114 | -1.816 | -1.564 | 0.518 | 1.489 | 0.077 |
| H28 | -0.304 | 2.373 | -1.782 | -0.304 | 2.421 | -1.788 | -0.218 | -1.001 | 1.335 | -0.028 |
| H29 | 0.613 | 1.307 | -0.761 | 0.566 | 1.306 | -0.737 | 0.223 | -0.414 | 0.672 | 0.003 |
| H30 | -1.046 | 1.770 | -0.328 | -1.076 | 1.804 | -0.321 | -2.398 | 1.050 | 3.417 | 0.066 |
| H31 | -0.452 | -0.843 | -3.732 | -0.413 | -0.816 | -3.675 | 1.170 | 1.556 | 1.661 | 0.091 |
| H32 | 0.933 | -0.365 | -2.695 | 0.945 | -0.327 | -2.663 | 2.709 | -0.854 | 1.184 | 0.019 |
| H33 | 0.117 | 0.819 | -3.710 | 0.163 | 0.854 | -3.721 | 0.602 | 0.590 | -0.187 | 0.025 |

Sum of the work: 3.385 eV. Energy above the relaxed shape: 3.286 eV

**CC(=O)NC[SiH2]c1ccc([N+](=O)[O-])cc1**

| atom | x (Å) | y (Å) | z (Å) | x0 (Å) | y0 (Å) | z0 (Å) | Fx (eV/Å) | Fy (eV/Å) | Fz (eV/Å) | work (eV) |
| --- | --- | --- | --- | --- | --- | --- | --- | --- | --- | --- |
| C1 | 3.471 | 0.244 | 1.697 | 3.471 | 0.244 | 1.697 | 0.093 | -0.028 | -0.003 | 0.000 |
| C2 | 2.623 | 0.303 | 0.459 | 2.623 | 0.303 | 0.459 | -0.245 | 0.560 | 0.122 | 0.000 |
| O3 | 1.822 | 1.214 | 0.267 | 1.822 | 1.214 | 0.267 | 0.186 | -0.404 | 0.291 | 0.000 |
| N4 | 2.779 | -0.683 | -0.442 | 2.779 | -0.683 | -0.442 | -0.010 | -0.245 | -0.113 | 0.000 |
| C5 | 2.048 | -0.688 | -1.694 | 2.048 | -0.688 | -1.694 | 1.180 | -1.813 | 0.487 | 0.000 |
| Si6 | 0.586 | 0.325 | -1.852 | 0.670 | 0.603 | -1.887 | 1.894 | 6.801 | -1.521 | 1.052 |
| C7 | -0.816 | 0.345 | -0.772 | -0.816 | 0.345 | -0.772 | -1.551 | -1.119 | 1.097 | 0.000 |
| C8 | -1.087 | 1.119 | 0.362 | -1.087 | 1.119 | 0.362 | 0.148 | 0.147 | 0.059 | 0.000 |
| C9 | -2.218 | 0.890 | 1.136 | -2.218 | 0.890 | 1.136 | 0.069 | 0.079 | -0.107 | 0.000 |
| C10 | -3.077 | -0.133 | 0.768 | -3.077 | -0.133 | 0.768 | 0.005 | -0.077 | -0.115 | 0.000 |
| N11 | -4.271 | -0.385 | 1.585 | -4.271 | -0.385 | 1.585 | -0.076 | -0.065 | 0.035 | 0.000 |
| O12 | -5.024 | -1.281 | 1.229 | -5.024 | -1.281 | 1.229 | 0.035 | 0.018 | -0.010 | 0.000 |
| O13 | -4.441 | 0.312 | 2.574 | -4.441 | 0.312 | 2.574 | 0.031 | 0.018 | -0.013 | 0.000 |
| C14 | -2.853 | -0.923 | -0.348 | -2.853 | -0.923 | -0.348 | -0.170 | -0.008 | 0.006 | 0.000 |
| C15 | -1.723 | -0.667 | -1.115 | -1.723 | -0.667 | -1.115 | -0.423 | -0.039 | 0.280 | 0.000 |
| H16 | 4.011 | -0.695 | 1.794 | 4.011 | -0.695 | 1.794 | 0.026 | -0.009 | 0.018 | 0.000 |
| H17 | 4.185 | 1.065 | 1.666 | 4.185 | 1.065 | 1.666 | -0.013 | -0.015 | -0.003 | 0.000 |
| H18 | 2.833 | 0.389 | 2.563 | 2.833 | 0.389 | 2.563 | -0.013 | -0.005 | -0.003 | 0.000 |
| H19 | 3.454 | -1.403 | -0.256 | 3.454 | -1.403 | -0.256 | -0.044 | 0.015 | -0.047 | 0.000 |
| H20 | 2.734 | -0.550 | -2.534 | 2.734 | -0.550 | -2.534 | -0.306 | 0.173 | -0.031 | 0.000 |
| H21 | 1.573 | -1.662 | -1.831 | 1.573 | -1.662 | -1.831 | 0.431 | -0.547 | -0.010 | 0.000 |
| H22 | 0.153 | 0.165 | -3.216 | 0.153 | 0.165 | -3.216 | -0.457 | -0.881 | -0.616 | 0.000 |
| H23 | 1.095 | 1.998 | -2.063 | 1.095 | 1.998 | -2.063 | -0.794 | -2.450 | 0.236 | 0.000 |
| H24 | -0.402 | 1.902 | 0.652 | -0.402 | 1.902 | 0.652 | 0.038 | -0.045 | -0.037 | 0.000 |
| H25 | -2.439 | 1.484 | 2.009 | -2.439 | 1.484 | 2.009 | 0.017 | -0.001 | -0.022 | 0.000 |
| H26 | -3.552 | -1.704 | -0.602 | -3.552 | -1.704 | -0.602 | -0.011 | -0.002 | 0.010 | 0.000 |
| H27 | -1.552 | -1.263 | -2.002 | -1.552 | -1.263 | -2.002 | -0.037 | -0.058 | 0.009 | 0.000 |

Sum of the work: 1.052 eV. Energy above the relaxed shape: 1.198 eV

**CN(C)C(=O)CO**

| atom | x (Å) | y (Å) | z (Å) | x0 (Å) | y0 (Å) | z0 (Å) | Fx (eV/Å) | Fy (eV/Å) | Fz (eV/Å) | work (eV) |
| --- | --- | --- | --- | --- | --- | --- | --- | --- | --- | --- |
| C1 | -0.972 | -1.212 | -1.190 | -0.972 | -1.251 | -1.257 | 0.016 | -2.103 | -3.414 | 0.155 |
| N2 | -0.066 | -0.435 | -0.432 | -0.088 | -0.460 | -0.426 | 0.103 | 0.436 | 0.460 | -0.005 |
| C3 | 1.294 | -0.913 | -0.311 | 1.276 | -0.927 | -0.326 | 0.896 | 2.322 | -2.891 | -0.003 |
| C4 | -0.516 | 0.603 | 0.279 | -0.578 | 0.591 | 0.262 | -4.645 | -0.106 | -0.988 | 0.153 |
| O5 | -1.741 | 0.968 | 0.213 | -1.749 | 0.951 | 0.197 | 2.745 | -0.673 | 0.163 | -0.007 |
| C6 | 0.364 | 1.316 | 1.183 | 0.369 | 1.378 | 1.165 | 2.209 | 2.465 | -0.648 | 0.088 |
| O7 | -0.278 | 2.395 | 1.765 | -0.334 | 2.415 | 1.781 | -1.209 | 0.484 | 0.354 | 0.042 |
| H8 | -0.638 | -1.282 | -2.297 | -0.604 | -1.267 | -2.283 | -0.086 | 0.270 | 1.574 | 0.012 |
| H9 | -1.056 | -2.292 | -0.924 | -1.018 | -2.277 | -0.887 | 0.386 | 0.760 | 0.492 | 0.022 |
| H10 | -1.982 | -0.864 | -1.300 | -1.961 | -0.810 | -1.229 | -0.136 | 0.742 | 0.722 | 0.044 |
| H11 | 1.238 | -1.815 | 0.177 | 1.318 | -1.894 | 0.180 | 0.432 | -2.330 | 0.933 | 0.111 |
| H12 | 1.748 | -1.021 | -1.418 | 1.699 | -1.046 | -1.324 | -0.805 | 0.128 | 2.592 | 0.140 |
| H13 | 1.887 | -0.188 | 0.290 | 1.892 | -0.224 | 0.222 | -0.309 | -0.716 | -0.719 | 0.037 |
| H14 | 1.217 | 1.779 | 0.535 | 1.194 | 1.781 | 0.568 | -0.950 | -1.061 | 1.133 | 0.029 |
| H15 | 0.766 | 0.676 | 1.952 | 0.797 | 0.710 | 1.917 | 0.362 | -0.347 | 0.167 | -0.003 |
| H16 | -1.227 | 2.367 | 1.484 | -1.238 | 2.331 | 1.440 | 0.991 | -0.272 | 0.069 | -0.002 |

Sum of the work: 0.812 eV. Energy above the relaxed shape: 0.839 eV